## Computed tautomeric equilibria (gas phase, 298.15 K, machine-learned potential, ±1.8 kJ/mol)

| tautomer A | tautomer B | ΔH (A to B) (kJ/mol) | ΔG (A to B) (kJ/mol) | B at equilibrium (%) |
| --- | --- | --- | --- | --- |
| CC(=O)CC=CCC(C)=O | C=C(O)C=CCC=C(C)O | 77.7 | 80.7 | <1 |
| CC(=O)CC=CCC(C)=O | CC(=O)CC=CC=C(C)O | 24.2 | 25.2 | <1 |
| CC(=O)CC=CCC(C)=O | CC(O)=CC=CC=C(C)O | 47.0 | 48.8 | <1 |
| CC(=O)CC=CCC(C)=O | CC(=O)C=CCC=C(C)O | 25.5 | 29.5 | <1 |
| CC(=O)CC=CCCO | CC(=O)C=CCCCO | 3.3 | 1.2 | 38 |
| CC(=O)CC=CCCO | CC(O)=CC=CCCO | 31.6 | 31.4 | <1 |
| CC(=O)CC=CCCO | C=C(O)C=CCCCO | 47.9 | 48.1 | <1 |
| CC(=O)CC=CCCO | C=C(O)CC=CCCO | 53.9 | 54.8 | <1 |